**Geometry and vibrations, computed (gas phase, Å, at the energy minimum)**

**CC(=O)NC[C@H](O)OC(C)=O, C6H11NO4**

22
CC(=O)NC[C@H](O)OC(C)=O
H 1.8140 0.2759 0.0737
H -1.1177 -1.7791 -1.2877
H -1.0389 -2.0374 1.4853
N 1.2172 -0.3761 -0.3997
O 0.1087 -0.8737 -2.2963
H 0.9467 -2.4341 -0.1959
C 0.8878 -0.1478 -1.6876
C -0.9074 0.5202 1.7925
H -2.6170 1.7909 1.7650
C -0.8098 -1.5085 0.5619
H 2.0688 0.7027 -3.2243
C -1.5366 1.8809 1.8464
O -1.3016 -0.1512 0.7056
O -1.5154 -2.0905 -0.4556
O -0.1374 0.0784 2.6132
H 0.7410 1.7166 -2.6797
H -1.2644 2.3680 2.7757
C 1.5277 1.0445 -2.3454
C 0.7103 -1.5142 0.3388
H 1.2073 -1.5191 1.3026
H -1.1917 2.4727 1.0003
H 2.2085 1.5807 -1.6887

Vibrational wavenumbers, cm⁻¹: 27, 45, 59, 77, 85, 115, 187, 202, 249, 293, 358, 416, 433, 444, 487, 601, 621, 629, 643, 722, 775, 812, 898, 964, 982, 1011, 1036, 1064, 1072, 1075, 1134, 1204, 1284, 1301, 1324, 1363, 1385, 1398, 1410, 1421, 1479, 1480, 1481, 1487, 1495, 1514, 1570, 1724, 1778, 3061, 3066, 3074, 3101, 3141, 3148, 3150, 3161, 3181, 3586, 3666
Zero-point energy: 472.2 kJ/mol
Entropy at 298.15 K (vibrations below 60 cm^-1 counted as 60): 465.1 J/(mol K)
Rotational constants (GHz): 1.527, 0.813, 0.679

**CC(=O)NC[C@H](OC(C)=O)B(O)O, C6H12BNO5**

25
CC(=O)NC[C@H](OC(C)=O)B(O)O
H 2.0068 1.0226 -3.3109
N 1.5764 0.1999 -0.2487
H 2.1660 0.9417 0.0815
H 2.4162 1.9722 -1.8655
O -1.3555 -2.5911 0.4541
H 1.9723 -1.0015 1.3944
O -0.9769 1.8407 2.1486
C -1.6971 -1.5160 0.0405
H -3.3143 -0.4285 -0.8420
H -1.6889 1.5355 1.5794
H -0.3070 -1.2780 2.1502
H 0.7884 2.0449 -2.5613
O -1.2118 -0.3485 0.5345
B 0.0169 0.9196 2.1930
H -3.2415 -2.1652 -1.2588
O 1.1597 1.1796 2.8849
H 1.1240 2.0295 3.3295
C 1.6377 1.3947 -2.3593
C 1.1694 -0.8373 0.6776
C -0.0957 -0.4709 1.4433
O 0.4262 -0.6341 -2.0102
C -2.6629 -1.2675 -1.0722
H -2.0738 -1.0159 -1.9535
C 1.1548 0.2240 -1.5396
H 1.0106 -1.7508 0.1106

Vibrational wavenumbers, cm⁻¹: 42, 50, 50, 71, 76, 106, 116, 129, 149, 169, 253, 273, 320, 357, 412, 443, 461, 476, 508, 588, 604, 615, 633, 645, 653, 720, 827, 834, 918, 969, 989, 1016, 1026, 1044, 1059, 1060, 1072, 1104, 1138, 1227, 1269, 1276, 1315, 1338, 1390, 1405, 1407, 1437, 1453, 1479, 1480, 1483, 1490, 1496, 1558, 1743, 1810, 3049, 3057, 3062, 3083, 3137, 3143, 3146, 3154, 3179, 3657, 3832, 3854
Zero-point energy: 522.7 kJ/mol
Entropy at 298.15 K (vibrations below 60 cm^-1 counted as 60): 514.9 J/(mol K)
Rotational constants (GHz): 0.810, 0.725, 0.488